Conformers of C[C@@H](O)C[C@@H]1C[C@@H](C[N+](=O)[O-])CN1 (calculated, gas phase, atoms numbered as in the SMILES, hydrogens last, machine-learned potential, ±0.4 kJ/mol)

conformer: shape | energy above the lowest (kJ/mol)
- 1: C1-C2-O3-H18 170°; C1-C2-C4-C5 177°; C2-C4-C5-C6 -176°; C6-C7-C8-N9 -67°; C7-C8-N9-O10 -72°; hydrogen bond O3-H···N13 2.01 Å | 0.00
- 2: C1-C2-O3-H18 162°; C1-C2-C4-C5 170°; C2-C4-C5-C6 178°; C6-C7-C8-N9 169°; C7-C8-N9-O10 74°; hydrogen bond O3-H···N13 1.95 Å | 0.32
- 3: C1-C2-O3-H18 171°; C1-C2-C4-C5 177°; C2-C4-C5-C6 -175°; C6-C7-C8-N9 176°; C7-C8-N9-O10 62°; hydrogen bond O3-H···N13 2.01 Å | 1.28
- 4: C1-C2-O3-H18 -53°; C1-C2-C4-C5 -178°; C2-C4-C5-C6 -164°; C6-C7-C8-N9 -66°; C7-C8-N9-O10 -69°; hydrogen bond N13-H···O3 2.25 Å | 9.53
- 5: C1-C2-O3-H18 -57°; C1-C2-C4-C5 174°; C2-C4-C5-C6 -172°; C6-C7-C8-N9 -178°; C7-C8-N9-O10 -116°; hydrogen bond N13-H···O3 2.12 Å | 11.25